**Tautomeric equilibria (calculated, isolated molecules, 298.15 K, from a machine-learned potential, ±0.4 kcal/mol)**

tautomer A,tautomer B,ΔH (A to B) (kcal/mol),ΔG (A to B) (kcal/mol)
C=CCOC(O)=CCCl,C=CCOC(=O)CCCl,-24.1,-24.0
C=CCOC(O)=CCN,C=CCOC(=O)CCN,-22.5,-23.2
C=CCOC(O)=CCO,C=CCOC(=O)CCO,-26.7,-26.7
C=CCOC(O)=CF,C=CCOC(=O)CF,-26.6,-27.1
C=CCOC(O)=CN(C)C,C=CCOC(=O)CN(C)C,-22.1,-22.4
C=CCOC(O)=COC,C=CCOC(=O)COC,-25.3,-24.8
C=CCOC(O)=COc1ccccc1,C=CCOC(=O)COc1ccccc1,-24.5,-24.0
C=CCOC(O)=C[SiH3],C=CCOC(=O)C[SiH3],-22.0,-21.9
C=CCOC(O)=Cc1ccc(C(F)(F)F)cc1,C=CCOC(=O)Cc1ccc(C(F)(F)F)cc1,-21.3,-20.9
C=CCOC(O)=Cc1ccc(C)cc1,C=CCOC(=O)Cc1ccc(C)cc1,-22.8,-22.5
C=CCOC(O)=Cc1ccc(N)cc1,C=CCOC(=O)Cc1ccc(N)cc1,-23.2,-22.8
C=CCOC(O)=Cc1ccc([N+](=O)[O-])cc1,C=CCOC(=O)Cc1ccc([N+](=O)[O-])cc1,-20.1,-20.0